**Conformers (calculated, gas phase, atoms numbered as in the SMILES, hydrogens last, ±0.4 kJ/mol)**

C=CCC=C=CS(C)(=O)=O

conformer: shape | ΔE (kJ/mol)
1: C1-C2-C3-C4 -10°; C2-C3-C4-C5 119°; C5-C6-S7-C8 106° | 0.00
2: C1-C2-C3-C4 -116°; C2-C3-C4-C5 -121°; C5-C6-S7-C8 107° | 1.07
3: C1-C2-C3-C4 -121°; C2-C3-C4-C5 121°; C5-C6-S7-C8 107° | 1.38
4: C1-C2-C3-C4 -117°; C2-C3-C4-C5 112°; C5-C6-S7-C8 38° | 4.09

CCCNS(=O)(=O)c1cccc(S)c1

1: C1-C2-C3-N4 66°; C2-C3-N4-S5 -161°; C3-N4-S5-O6 -175°; N4-S5-C8-C9 -84°; C11-C12-S13-H26 -179° | 0.00
2: C1-C2-C3-N4 66°; C2-C3-N4-S5 -161°; C3-N4-S5-O6 52°; N4-S5-C8-C9 90°; C11-C12-S13-H26 178° | 0.27
3: C1-C2-C3-N4 -180°; C2-C3-N4-S5 -165°; C3-N4-S5-O6 51°; N4-S5-C8-C9 -90°; C11-C12-S13-H26 0° | 0.73
4: C1-C2-C3-N4 -65°; C2-C3-N4-S5 161°; C3-N4-S5-O6 -52°; N4-S5-C8-C9 -92°; C11-C12-S13-H26 -4° | 1.11
5: C1-C2-C3-N4 -180°; C2-C3-N4-S5 175°; C3-N4-S5-O6 30°; N4-S5-C8-C9 106°; C11-C12-S13-H26 177° | 4.07

NC[C@@H]1CCC[C@H]1C(F)(F)F

1: H12-N1-C2-C3 59°; N1-C2-C3-C4 177°; C6-C7-C8-F9 -65° | 0.00
2: H12-N1-C2-C3 86°; N1-C2-C3-C4 68°; C6-C7-C8-F9 65° | 2.02
3: H12-N1-C2-C3 176°; N1-C2-C3-C4 -58°; C6-C7-C8-F9 66° | 6.22
4: H12-N1-C2-C3 -54°; N1-C2-C3-C4 68°; C6-C7-C8-F9 -174° | 6.32
5: H12-N1-C2-C3 -61°; N1-C2-C3-C4 -60°; C6-C7-C8-F9 -175° | 6.42